## Computed isomers (isolated molecules, 298.15 K)

### C12H18N2O3S2 (±0.04 eV)

isomer: relative enthalpy (eV)
- CCO[C@H]1[C@H](N)[C@@H](Sc2cccs2)CC[C@@H]1[N+](=O)[O-]: 2.662
- O=S(=O)(N[C@H]1CCCSC1)[C@@H]1CCc2nocc2C1: 1.010
- CSCO[C@H]1CCc2nccc(C)c2[C@@H]1S(N)(=O)=O: 0.000

### C7H13NO2S (±0.009 eV)

- CC(C)[C@H]1CCS[C@@H]1[N+](=O)[O-]: 0.010
- CC(C)[C@H]1CCS[C@H]1[N+](=O)[O-]: 0.000

### C7H9F3O2 (±0.01 eV)

- FC(F)(F)OCO/C=C/C1CC1: 0.053
- FC(F)(F)OCO/C=C\C1CC1: 0.000

### C14H14F2N4O2 (±0.04 eV)

- CC(=O)C(F)(F)[C@]1(Cc2ccnc3ncnnc23)CCCO1: 1.035
- Cc1ccccc1NC(=O)c1c(N)nnc(C(F)F)c1CO: 0.000

### C17H31NO2 (±0.013 eV)

- CO[C@H]1[C@H]2CCNC[C@@H]2CCC[C@H]1OC1CCCCC1: 0.328
- CO[C@H]1[C@H]2CCNC[C@@H]2CCC[C@@H]1OC1CCCCC1: 0.109
- CO[C@H]1[C@H]2CCNC[C@H]2CCC[C@@H]1OC1CCCCC1: 0.090
- CO[C@H]1[C@@H]2CCNC[C@H]2CCC[C@@H]1OC1CCCCC1: 0.000

### C5H6N6O (±0.01 eV)

- O/N=C/NC#CNc1nc[nH]n1: 0.168
- O/N=C\NC#CNc1nc[nH]n1: 0.000

### C10H12N4OS (±0.011 eV)

- N#C[C@]1(CNc2csnn2)CC[C@H](C=O)C1: 0.064
- N#C[C@]1(CNc2csnn2)CC[C@@H](C=O)C1: 0.000

### C13H16O5 (±0.03 eV)

- COC(=O)CC(=O)O[C@H](C)COc1ccccc1: 0.520
- COc1ccc(CC(=O)O[C@H](C)CC(=O)O)cc1: 0.000